Enthalpies of homolysis of O=[N+]([O-])COc1cccc([N+](=O)[O-])c1 (calculated, isolated molecules, 298.15 K, machine-learned potential, ±2 kJ/mol)

| bond | radicals formed | enthalpy of homolysis (kJ/mol) |
| --- | --- | --- |
| C-N | O=[N+][O-] + [CH2]Oc1cccc([N+](=O)[O-])c1 | 238 |
| C-O | [CH2][N+](=O)[O-] + [O]c1cccc([N+](=O)[O-])c1 | 281 |
| C-N | O=[N+]([O-])COc1c[c]ccc1 + O=[N+][O-] | 304 |
| C-H | O=[N+]([O-])[CH]Oc1cccc([N+](=O)[O-])c1 + [H] | 402 |
| C-O | [O]C[N+](=O)[O-] + O=[N+]([O-])c1c[c]ccc1 | 422 |
| C-H | O=[N+]([O-])COc1[c]ccc([N+](=O)[O-])c1 + [H] | 475 |
| C-H | O=[N+]([O-])COc1c[c]cc([N+](=O)[O-])c1 + [H] | 477 |
| C-H | O=[N+]([O-])COc1[c]c([N+](=O)[O-])ccc1 + [H] | 483 |
| C-H | O=[N+]([O-])COc1cc[c]c([N+](=O)[O-])c1 + [H] | 488 |